## Conformers (computed, gas phase, atoms numbered as in the SMILES, hydrogens last, from a machine-learned potential, ±0.1 kcal/mol)

### C=C(C)/C=C(\O)CNC(C)=O

conformer	shape	energy above the lowest (kcal/mol)
1	C1-C2-C4-C5 -180°; C4-C5-O6-H18 -176°; C4-C5-C7-N8 116°; C5-C7-N8-C9 77°; C7-N8-C9-C10 177°; hydrogen bond O6-H···O11 1.81 Å	0.00
2	C1-C2-C4-C5 -3°; C4-C5-O6-H18 177°; C4-C5-C7-N8 -117°; C5-C7-N8-C9 -77°; C7-N8-C9-C10 -175°; hydrogen bond O6-H···O11 1.80 Å	0.91
3	C1-C2-C4-C5 -2°; C4-C5-O6-H18 177°; C4-C5-C7-N8 -117°; C5-C7-N8-C9 -77°; C7-N8-C9-C10 -177°; hydrogen bond O6-H···O11 1.80 Å	0.94
4	C1-C2-C4-C5 -43°; C4-C5-O6-H18 -4°; C4-C5-C7-N8 111°; C5-C7-N8-C9 -89°; C7-N8-C9-C10 172°	3.15
5	C1-C2-C4-C5 -45°; C4-C5-O6-H18 -1°; C4-C5-C7-N8 -121°; C5-C7-N8-C9 102°; C7-N8-C9-C10 -174°	3.45

### C=C(C)/C=C(/O)COC(C)=O

conformer	shape	energy above the lowest (kcal/mol)
1	C1-C2-C4-C5 44°; C4-C5-O6-H18 165°; C4-C5-C7-O8 -100°; C5-C7-O8-C9 -77°; C7-O8-C9-C10 -176°; hydrogen bond O6-H···O11 1.88 Å	0.00
2	C1-C2-C4-C5 -52°; C4-C5-O6-H18 -179°; C4-C5-C7-O8 -114°; C5-C7-O8-C9 -84°; C7-O8-C9-C10 -174°; hydrogen bond O6-H···O11 1.86 Å	1.08
3	C1-C2-C4-C5 179°; C4-C5-O6-H18 -165°; C4-C5-C7-O8 100°; C5-C7-O8-C9 80°; C7-O8-C9-C10 175°; hydrogen bond O6-H···O11 1.87 Å	1.18
4	C1-C2-C4-C5 -43°; C4-C5-O6-H18 159°; C4-C5-C7-O8 -142°; C5-C7-O8-C9 -177°; C7-O8-C9-C10 -179°	2.91
5	C1-C2-C4-C5 -43°; C4-C5-O6-H18 -6°; C4-C5-C7-O8 101°; C5-C7-O8-C9 175°; C7-O8-C9-C10 -179°	3.46

### C=C(C)/C=C(\O)COC(C)=O

conformer	shape	energy above the lowest (kcal/mol)
1	C1-C2-C4-C5 -179°; C4-C5-O6-H18 -175°; C4-C5-C7-O8 109°; C5-C7-O8-C9 81°; C7-O8-C9-C10 174°; hydrogen bond O6-H···O11 1.85 Å	0.00
2	C1-C2-C4-C5 -1°; C4-C5-O6-H18 -175°; C4-C5-C7-O8 109°; C5-C7-O8-C9 81°; C7-O8-C9-C10 174°; hydrogen bond O6-H···O11 1.85 Å	0.91
3	C1-C2-C4-C5 -1°; C4-C5-O6-H18 176°; C4-C5-C7-O8 -110°; C5-C7-O8-C9 -81°; C7-O8-C9-C10 -175°; hydrogen bond O6-H···O11 1.85 Å	0.91
4	C1-C2-C4-C5 -44°; C4-C5-O6-H18 -5°; C4-C5-C7-O8 105°; C5-C7-O8-C9 -87°; C7-O8-C9-C10 179°	2.65
5	C1-C2-C4-C5 -44°; C4-C5-O6-H18 -1°; C4-C5-C7-O8 -110°; C5-C7-O8-C9 88°; C7-O8-C9-C10 -178°	2.86

### C=C(C)/C=C(/O)Cc1ccc(C)cc1

conformer	shape	energy above the lowest (kcal/mol)
1	C1-C2-C4-C5 -43°; C4-C5-O6-H21 161°; C4-C5-C7-C8 -135°; C5-C7-C8-C9 -110°	0.00
2	C1-C2-C4-C5 45°; C4-C5-O6-H21 -160°; C4-C5-C7-C8 133°; C5-C7-C8-C9 -63°	0.11
3	C1-C2-C4-C5 48°; C4-C5-O6-H21 164°; C4-C5-C7-C8 -122°; C5-C7-C8-C9 -132°	0.52
4	C1-C2-C4-C5 178°; C4-C5-O6-H21 1°; C4-C5-C7-C8 -89°; C5-C7-C8-C9 141°	0.69
5	C1-C2-C4-C5 180°; C4-C5-O6-H21 -160°; C4-C5-C7-C8 125°; C5-C7-C8-C9 120°	0.70

### C=C(C)/C=C(\O)Cc1ccc(C)cc1

conformer	shape	energy above the lowest (kcal/mol)
1	C1-C2-C4-C5 -44°; C4-C5-O6-H21 -3°; C4-C5-C7-C8 -1°; C5-C7-C8-C9 89°	0.00
2	C1-C2-C4-C5 -44°; C4-C5-O6-H21 -5°; C4-C5-C7-C8 108°; C5-C7-C8-C9 85°	0.65
3	C1-C2-C4-C5 45°; C4-C5-O6-H21 2°; C4-C5-C7-C8 116°; C5-C7-C8-C9 -79°	0.68
4	C1-C2-C4-C5 -44°; C4-C5-O6-H21 -2°; C4-C5-C7-C8 -113°; C5-C7-C8-C9 97°	0.71
5	C1-C2-C4-C5 179°; C4-C5-O6-H21 -162°; C4-C5-C7-C8 128°; C5-C7-C8-C9 -61°	1.21

### C=C(C)C/C(O)=C/C(F)(F)F

conformer	shape	energy above the lowest (kcal/mol)
1	C1-C2-C4-C5 108°; C2-C4-C5-O6 161°; C4-C5-O6-H19 178°; C5-C7-C8-F9 -5°	0.00
2	C1-C2-C4-C5 -121°; C2-C4-C5-O6 63°; C4-C5-O6-H19 -180°; C5-C7-C8-F9 0°	0.31
3	C1-C2-C4-C5 -118°; C2-C4-C5-O6 -83°; C4-C5-O6-H19 179°; C5-C7-C8-F9 -1°	0.87
4	C1-C2-C4-C5 9°; C2-C4-C5-O6 76°; C4-C5-O6-H19 -179°; C5-C7-C8-F9 122°	0.88
5	C1-C2-C4-C5 -106°; C2-C4-C5-O6 50°; C4-C5-O6-H19 -11°; C5-C7-C8-F9 59°	1.38